**Bond strengths of CC(=O)NC(NC(C)=O)NC(=O)c1ccccc1 (calculated, isolated molecules, 298.15 K, ±0.7 kcal/mol)**

| bond | radicals formed | bond dissociation enthalpy (kcal/mol) |
| --- | --- | --- |
| C-H | CC(=O)N[C](NC(C)=O)NC(=O)c1ccccc1 + [H] | 82.4 |
| C-N | CC([NH])=O + CC(=O)N[CH]NC(=O)c1ccccc1 | 89.1 |
| C-C | [CH3] + CC(=O)NC(N[C]=O)NC(=O)c1ccccc1 | 90.1 |
| C-N | CC(=O)N[CH]NC(C)=O + [NH]C(=O)c1ccccc1 | 95.0 |
| C-N | CC(=O)NC([NH])NC(C)=O + O=[C]c1ccccc1 | 98.2 |
| C-N | C[C]=O + CC(=O)NC([NH])NC(=O)c1ccccc1 | 98.4 |
| C-H | [CH2]C(=O)NC(NC(C)=O)NC(=O)c1ccccc1 + [H] | 98.7 |
| C-C | CC(=O)NC(N[C]=O)NC(C)=O + [c]1ccccc1 | 102.6 |
| N-H | CC(=O)NC([N]C(=O)c1ccccc1)NC(C)=O + [H] | 109.5 |
| N-H | CC(=O)[N]C(NC(C)=O)NC(=O)c1ccccc1 + [H] | 109.6 |
| C-H | CC(=O)NC(NC(C)=O)NC(=O)c1[c]cccc1 + [H] | 111.4 |
| C-H | CC(=O)NC(NC(C)=O)NC(=O)c1c[c]ccc1 + [H] | 112.8 |
| C-H | CC(=O)NC(NC(C)=O)NC(=O)c1cc[c]cc1 + [H] | 112.8 |